# Calculated bonds broken and formed (gas phase, 298.15 K, bond dissociation enthalpies in kcal/mol, ±0.5 kcal/mol)

C=CCCC(C)[N+](=O)[O-] + hydrogen sulfide (S) -> C=CS + CCC(C)[N+](=O)[O-]: ΔH 3.8 kcal/mol
  broken: C-C in C=CCCC(C)[N+](=O)[O-] 101.2, S-H in hydrogen sulfide (S) 90.9
  formed: C-S in C=CS 86.2, C-H in CCC(C)[N+](=O)[O-] 102.1

C=Cc1ccc(O)cc1 + hydrogen peroxide (OO) -> C=Cc1ccc(OO)cc1 + water (O): ΔH -3.7 kcal/mol
  broken: O-H in C=Cc1ccc(O)cc1 84.1, O-O in hydrogen peroxide (OO) 50.1
  formed: O-O in C=Cc1ccc(OO)cc1 19.3, H-O in water (O) 118.6

CP(C)C(Cl)Cl + hydrogen fluoride (F) -> CP(C)C(F)(Cl)Cl + hydrogen ([H][H]): ΔH 19.8 kcal/mol
  broken: C-H in CP(C)C(Cl)Cl 91.1, F-H in hydrogen fluoride (F) 136.3
  formed: C-F in CP(C)C(F)(Cl)Cl 103.5, H-H in hydrogen ([H][H]) 104.1